## Reaction energies (computed, gas phase, 298.15 K, machine-learned potential, ±0.03 eV)

| reaction | type | heat of reaction (eV) | ΔG (eV) |
| --- | --- | --- | --- |
| NC(=O)CCCC(N)=O → NC(=O)C=CCC(N)=O + [H][H] | reverse of the hydrogenation of the C=C bond | 1.230 | 0.847 |
| NC(=O)C=CC(Cl)C(N)=O + Cl → NC(=O)C=CCC(N)=O + ClCl | reverse of the chlorination of a saturated carbon | 1.134 | 1.089 |
| NC(=O)CC1CC=CCC1C(N)=O → NC(=O)C=CCC(N)=O + C=CC=C | reverse of the Diels-Alder reaction with 1,3-butadiene | 1.727 | 1.070 |
| N + NC(=O)CC=CC(=O)O → NC(=O)C=CCC(N)=O + O | reverse of the hydrolysis of the C(=O)-N bond | -0.088 | -0.100 |
| NC(=O)CCC(Br)C(N)=O → NC(=O)C=CCC(N)=O + Br | reverse of the addition of hydrogen bromide to the C=C bond | 0.659 | 0.173 |
| NC(=O)CC(Br)C(Br)C(N)=O → NC(=O)C=CCC(N)=O + BrBr | reverse of the addition of bromine to the C=C bond | 1.104 | 0.584 |
| NC(=O)CC(Cl)CC(N)=O → NC(=O)C=CCC(N)=O + Cl | reverse of the addition of hydrogen chloride to the C=C bond | 0.662 | 0.170 |
| NC(=O)CCC(Cl)C(N)=O → NC(=O)C=CCC(N)=O + Cl | reverse of the addition of hydrogen chloride to the C=C bond | 0.584 | 0.100 |
| NC(=O)C(O)Cl → N#CC(O)Cl + O | reverse of the addition of water to the C≡N bond | 1.186 | 0.682 |
| C#N + CC(O)Cl → N#CC(O)Cl + C | reverse of the exchange of groups with methane | 0.121 | 0.130 |
| N#CC(=O)Cl + [H][H] → N#CC(O)Cl | reverse of the loss of hydrogen from the alcohol | -0.740 | -0.362 |
| N#CC(O)(Cl)Cl + Cl → N#CC(O)Cl + ClCl | reverse of the chlorination of a saturated carbon | 1.018 | 0.989 |
| CC#N + OCCl → N#CC(O)Cl + C | reverse of the exchange of groups with methane | 0.231 | 0.281 |
| N#CC(O)O + Cl → N#CC(O)Cl + O | reverse of the exchange of chlorine for hydroxyl | 0.095 | 0.067 |